**Computed conformers (gas phase, atoms numbered as in the SMILES, hydrogens last, ±0.4 kJ/mol)**

**COc1oc(NC(=O)N[C@H]2C[C@H]3C[C@H](C(C)C)OC[C@H]32)nc1O**

| conformer | shape | relative energy (kJ/mol) |
| --- | --- | --- |
| 1 | C1-O2-C3-O4 -81°; O4-C5-N6-C7 180°; C5-N6-C7-O8 177°; N6-C7-N9-C10 178°; C7-N9-C10-C11 161°; hydrogen bond N9-H···N21 1.97 Å | 0.0 |
| 2 | C1-O2-C3-O4 72°; O4-C5-N6-C7 -177°; C5-N6-C7-O8 177°; N6-C7-N9-C10 178°; C7-N9-C10-C11 -179°; hydrogen bond N9-H···N21 1.97 Å | 1.8 |
| 3 | C1-O2-C3-O4 79°; O4-C5-N6-C7 179°; C5-N6-C7-O8 -179°; N6-C7-N9-C10 -177°; C7-N9-C10-C11 107°; hydrogen bond N9-H···N21 1.96 Å | 3.0 |
| 4 | C1-O2-C3-O4 -83°; O4-C5-N6-C7 -178°; C5-N6-C7-O8 177°; N6-C7-N9-C10 176°; C7-N9-C10-C11 -28°; hydrogen bond N9-H···N21 1.95 Å | 9.1 |
| 5 | C1-O2-C3-O4 -71°; O4-C5-N6-C7 -179°; C5-N6-C7-O8 179°; N6-C7-N9-C10 176°; C7-N9-C10-C11 159°; hydrogen bond N9-H···N21 2.00 Å | 11.7 |

**COc1oc(NC(=O)N[C@H]2C[C@H]3C[C@H](C(C)C)OC[C@@H]32)nc1O**

| conformer | shape | relative energy (kJ/mol) |
| --- | --- | --- |
| 1 | C1-O2-C3-O4 -72°; O4-C5-N6-C7 180°; C5-N6-C7-O8 178°; N6-C7-N9-C10 178°; C7-N9-C10-C11 -167°; hydrogen bond N9-H···N21 1.98 Å | 0.0 |
| 2 | C1-O2-C3-O4 -81°; O4-C5-N6-C7 179°; C5-N6-C7-O8 177°; N6-C7-N9-C10 178°; C7-N9-C10-C11 177°; hydrogen bond N9-H···N21 2.00 Å | 0.9 |
| 3 | C1-O2-C3-O4 -73°; O4-C5-N6-C7 178°; C5-N6-C7-O8 180°; N6-C7-N9-C10 180°; C7-N9-C10-C11 144°; hydrogen bond N9-H···N21 1.97 Å | 1.0 |
| 4 | C1-O2-C3-O4 -82°; O4-C5-N6-C7 -177°; C5-N6-C7-O8 176°; N6-C7-N9-C10 178°; C7-N9-C10-C11 -53°; C11 on C12 equatorial; C15 on C14 axial; C10 on C20 equatorial; hydrogen bond N9-H···N21 1.97 Å | 4.2 |

**c1cc(Oc2cscn2)c2nnoc2c1**

| conformer | shape | relative energy (kJ/mol) |
| --- | --- | --- |
| 1 | C2-C3-O4-C5 -143°; C3-O4-C5-C6 -141° | 0.0 |
| 2 | C2-C3-O4-C5 -16°; C3-O4-C5-C6 126° | 2.7 |
| 3 | C2-C3-O4-C5 126°; C3-O4-C5-C6 -22° | 6.9 |

**C=C(C)CC(=N)CC(=O)O**

| conformer | shape | relative energy (kJ/mol) |
| --- | --- | --- |
| 1 | C1-C2-C4-C5 -119°; C2-C4-C5-N6 -116°; C4-C5-C7-C8 -171°; C5-C7-C8-O9 172°; C7-C8-O10-H21 3°; hydrogen bond O10-H···N6 1.72 Å | 0.0 |
| 2 | C1-C2-C4-C5 -118°; C2-C4-C5-N6 -109°; C4-C5-C7-C8 -167°; C5-C7-C8-O9 170°; C7-C8-O10-H21 3°; hydrogen bond O10-H···N6 1.72 Å | 0.0 |
| 3 | C1-C2-C4-C5 -116°; C2-C4-C5-N6 -120°; C4-C5-C7-C8 168°; C5-C7-C8-O9 -168°; C7-C8-O10-H21 -5°; hydrogen bond O10-H···N6 1.72 Å | 0.1 |
| 4 | C1-C2-C4-C5 12°; C2-C4-C5-N6 -102°; C4-C5-C7-C8 -160°; C5-C7-C8-O9 162°; C7-C8-O10-H21 6°; hydrogen bond O10-H···N6 1.73 Å | 2.0 |